## Calculated enthalpies of isomers (isolated molecules, 298.15 K, ±0.3 kcal/mol)

### C14H21N5O3

isomer	relative enthalpy (kcal/mol)
CC(C)c1nnc(CC(=O)NC#COC/C=N/O)n1C(C)C	0.0
CC(C)c1nnc(CC(=O)NC#COC/C=N\O)n1C(C)C	0.0

### C16H20N5OP

isomer	relative enthalpy (kcal/mol)
CC(C)/C=C\c1cnc(Oc2cc(P(C)C)[nH]n2)c2[nH]ncc12	2.4
CC(C)/C=C/c1cnc(Oc2cc(P(C)C)[nH]n2)c2[nH]ncc12	0.0

### C9H17N3O3SSi

isomer	relative enthalpy (kcal/mol)
C[C@@H](c1noc2c1[C@H]([Si](C)(C)C)N2)S(N)(=O)=O	1.2
C[C@@H](c1noc2c1[C@@H]([Si](C)(C)C)N2)S(N)(=O)=O	0.0

### C9H13NO

isomer	relative enthalpy (kcal/mol)
C=C/C=C(\C(=O)CN)C1CC1	0.9
C=C/C=C(/C(=O)CN)C1CC1	0.0

### C10H17BrFN5O3S

isomer	relative enthalpy (kcal/mol)
CC(=O)N1C[C@@H](OCCNCC#N)[C@](N)(NO)S[C@]1(F)Br	1.2
CC(=O)N1C[C@@H](OCCNCC#N)[C@@](N)(NO)S[C@]1(F)Br	1.0
CC(=O)N1C[C@@H](OCCNCC#N)[C@@](N)(NO)S[C@@]1(F)Br	0.5
CC(=O)N1C[C@@H](OCCNCC#N)[C@](N)(NO)S[C@@]1(F)Br	0.0

### C7H9FO2

isomer	relative enthalpy (kcal/mol)
O=C(/C=C(/O)F)CC1CC1	13.7
O=C(/C=C(\O)F)CC1CC1	0.0